Tautomers (computed, gas phase, 298.15 K, ±3 kJ/mol)

| tautomer A | tautomer B | ΔH (A to B) (kJ/mol) | ΔG (A to B) (kJ/mol) |
| --- | --- | --- | --- |
| COCC(=O)c1ccccc1 | COC=C(O)c1ccccc1 | 27 | 26 |
| COc1cccc(C(=O)CC(C)=O)c1 | COc1cccc(C(O)=CC(C)=O)c1 | -11 | -9 |
| COc1cccc(C(=O)CC(C)=O)c1 | C=C(O)CC(=O)c1cccc(OC)c1 | 46 | 50 |
| COc1cccc(C(=O)CC(C)=O)c1 | COc1cccc(C(=O)C=C(C)O)c1 | -10 | -7 |
| COc1cccc(C(=O)CC(C)=O)c1 | C=C(O)C=C(O)c1cccc(OC)c1 | 67 | 70 |
| COc1cccc(C(=O)CC=O)c1 | COc1cccc(C(=O)C=CO)c1 | -19 | -14 |
| COc1cccc(C(=O)CC=O)c1 | COc1cccc(C(O)=CC=O)c1 | -16 | -11 |
| COc1cccc(C(=O)CCN)c1 | COc1cccc(C(O)=CCN)c1 | 36 | 37 |
| COc1cccc(C(=O)CCO)c1 | COc1cccc(C(O)=CCO)c1 | 49 | 49 |
| COc1cccc(C(=O)CF)c1 | COc1cccc(C(O)=CF)c1 | 35 | 36 |
| COc1cccc(C(=O)CNC(C)=O)c1 | C=C(O)NC=C(O)c1cccc(OC)c1 | 142 | 145 |
| COc1cccc(C(=O)CNC(C)=O)c1 | COc1cccc(C(O)=CNC(C)=O)c1 | 34 | 38 |
| COc1cccc(C(=O)CNC(C)=O)c1 | C=C(O)NCC(=O)c1cccc(OC)c1 | 103 | 107 |
| COc1cccc(C(=O)CNC(C)=O)c1 | COc1cccc(C(O)=CN=C(C)O)c1 | 70 | 73 |
| COc1cccc(C(=O)CS(C)(=O)=O)c1 | COc1cccc(C(O)=CS(C)(=O)=O)c1 | 17 | 19 |
| COc1cccc(C(=O)CSC)c1 | COc1cccc(C(O)=CSC)c1 | 28 | 28 |
| CS(=O)(=O)CC(=O)c1cccc(CO)c1 | CS(=O)(=O)C=C(O)c1cccc(CO)c1 | 18 | 18 |
| CS(=O)(=O)CC(=O)c1cccc(F)c1 | CS(=O)(=O)C=C(O)c1cccc(F)c1 | 16 | 17 |
| CS(=O)(=O)CC(=O)c1cccc(N)c1 | CS(=O)(=O)C=C(O)c1cccc(N)c1 | 17 | 18 |